# Reaction enthalpies from bond strengths (computed, gas phase, 298.15 K, bond dissociation enthalpies in kJ/mol, from a machine-learned potential, ±2 kJ/mol)

CC(=O)OCOC(=O)C(N)C(C)=O + hydrogen, [H][H] → methane, C + CC(=O)C(N)C(=O)OCOC=O: ΔH -16.5 kJ/mol
  broken: C-C in CC(=O)OCOC(=O)C(N)C(C)=O 405.5, H-H in hydrogen, [H][H] 435.4
  formed: C-H in methane, C 438.0, C-H in CC(=O)C(N)C(=O)OCOC=O 419.4

CC(=O)OCOC(=O)C(N)C(N)=O + chloromethane, CCl → acetamide, CC(N)=O + CC(=O)OCOC(=O)C(N)Cl: ΔH -7.7 kJ/mol
  broken: C-C in CC(=O)OCOC(=O)C(N)C(N)=O 283.8, C-Cl in chloromethane, CCl 349.7
  formed: C-C in acetamide, CC(N)=O 366.9, C-Cl in CC(=O)OCOC(=O)C(N)Cl 274.3

CC(=O)OCOC(=O)C(N)Cl + water, O → CC(=O)OCOC(=O)O + NCCl: ΔH -11.1 kJ/mol
  broken: C-C in CC(=O)OCOC(=O)C(N)Cl 362.7, O-H in water, O 496.4
  formed: C-O in CC(=O)OCOC(=O)O 467.9, C-H in NCCl 402.3

CC(=O)OCOC(=O)C(N)OC(C)=O + methane, C → COC(=O)C(N)OC(C)=O + methyl acetate, COC(C)=O: ΔH 36.9 kJ/mol
  broken: O-C in CC(=O)OCOC(=O)C(N)OC(C)=O 385.3, C-H in methane, C 438.0
  formed: O-C in COC(=O)C(N)OC(C)=O 370.7, C-H in methyl acetate, COC(C)=O 415.7

CC(C)(C)C(N)C(=O)OCC#N + hydrogen fluoride, F → NF + CC(C)(C)CC(=O)OCC#N: ΔH 218.1 kJ/mol
  broken: N-C in CC(C)(C)C(N)C(=O)OCC#N 337.2, F-H in hydrogen fluoride, F 570.3
  formed: N-F in NF 291.8, C-H in CC(C)(C)CC(=O)OCC#N 397.6